**Geometry of NS(=O)(=O)[C@H]1[C@H]2CCCC[C@]2(NO)N1C(=O)COC(F)(F)F, C10H16F3N3O5S, computed (isolated molecules, Å, at the energy minimum)**

38
C10H16F3N3O5S
N 1.4220 -2.7778 -2.2983
S 0.0020 -2.0132 -2.1445
O -0.7018 -2.6217 -1.0576
O -0.5781 -1.9264 -3.4452
C 0.3734 -0.3152 -1.6721
C -0.8299 0.6457 -1.4823
C -2.2813 0.6345 -1.8913
C -2.9793 1.6147 -0.8960
C -2.0219 2.5735 -0.1482
C -0.8691 1.8983 0.6579
C -0.6467 0.5356 0.0348
N -1.5521 -0.4200 0.6349
O -1.0363 -0.6969 1.9511
N 0.6970 -0.0548 -0.2701
C 1.7484 -0.5477 0.4259
O 2.5971 -1.2517 -0.0965
C 1.8242 -0.1482 1.8904
O 3.1915 0.0464 2.2393
C 3.6834 -0.8199 3.1354
F 4.9634 -0.5517 3.3054
F 3.0706 -0.7149 4.3245
F 3.5562 -2.0906 2.7574
H 2.0268 -2.6183 -1.4947
H 1.8705 -2.5532 -3.1752
H 1.1340 0.0171 -2.3779
H -0.4168 1.6174 -1.7540
H -2.3933 0.9637 -2.9228
H -2.7231 -0.3575 -1.8146
H -3.5275 1.0293 -0.1629
H -3.7057 2.2236 -1.4329
H -2.6157 3.1862 0.5287
H -1.5844 3.2650 -0.8702
H -1.1238 1.7978 1.7108
H 0.0334 2.5053 0.5847
H -1.4533 -1.3106 0.1518
H -1.8124 -0.6137 2.5092
H 1.2952 0.7815 2.0783
H 1.3633 -0.9315 2.4870

Rotational constants (GHz): 0.408, 0.174, 0.138